**Reaction energies, computed (gas phase, 298.15 K, ±3 kJ/mol)**

reaction: ΔH (kJ/mol), ΔG (kJ/mol)
- CC(=O)NC(C)CC(C)(C)C + O = CC(=O)O + CC(N)CC(C)(C)C: 25.8, 20.8
- CC(=O)NC(C)CC(C)(C)C + C = CC(=O)NC(C)C + CC(C)(C)C: 1.3, -3.9
- CC(=O)NC(C)CC(C)(C)C + ClCl = CC(=O)NC(CCl)CC(C)(C)C + Cl: -123.2, -120.5
- CC(=O)NC(C)CC(C)(C)C + ClCl = CC(CC(C)(C)C)NC(=O)CCl + Cl: -115.7, -109.8
- CC(=O)NC(C)CC(C)C + ClCl = CC(=O)NC(C)CC(C)(C)Cl + Cl: -137.7, -132.4
- CC(=O)NC(C)CC(C)C + C = CCC + CCC(C)NC(C)=O: 19.5, 9.9
- CC(=O)NC(C)CC(C)C + O = CC(=O)O + CC(C)CC(C)N: 25.9, 20.3
- CC(=O)NC(C)CC(C)C + ClCl = CC(C)CC(C)NC(=O)CCl + Cl: -114.4, -109.2
- CC(=O)NC(C)CC(F)(F)F + ClCl = CC(=O)NC(C)(Cl)CC(F)(F)F + Cl: -115.0, -110.1
- CC(=O)NC(C)CC(F)(F)F + C = CCC(F)(F)F + CCNC(C)=O: 14.6, 1.3
- CC(=O)NC(C)CC(F)(F)F + C = CC + CC(CC(F)(F)F)NC=O: 38.1, 37.1
- CC(=O)NC(C)CC(F)(F)F + O = CC(=O)O + CC(N)CC(F)(F)F: 18.3, 12.1
- CC(=O)NC(C)CCO + O = CC(=O)O + CC(N)CCO: 30.5, 23.2
- CC(=O)NC(C)CCO = CC(=O)NC(C)CC=O + [H][H]: 84.7, 44.4
- CC(=O)NC(C)CCO = C=CC(C)NC(C)=O + O: 58.3, 6.5
- CC(=O)NC(C)CCO + C = CCCO + CCNC(C)=O: 42.9, 26.1
- CC(=O)NC(C)CCc1ccccc1 + C = CCCc1ccccc1 + CCNC(C)=O: 27.1, 11.7
- CC(=O)NC(C)CCc1ccccc1 + C = CC(=O)NC(C)C + CCc1ccccc1: 16.1, 2.2
- CC(=O)NC(C)CCc1ccccc1 + ClCl = CC(=O)NC(C)CCc1ccccc1Cl + Cl: -128.3, -124.6
- CC(=O)NC(C)CCc1ccccc1 + ClCl = CC(CCc1ccccc1)NC(=O)CCl + Cl: -114.5, -108.8
- CC(=O)NC(C)CF + O = CC(=O)O + CC(N)CF: 20.6, 16.6
- CC(=O)NC(C)CF + C = CC + CC(=O)NCCF: 21.6, 17.1
- CC(=O)NC(C)CF + C = CC + CC(CF)NC=O: 37.4, 36.6
- CC(=O)NC(C)CF + ClCl = CC(=O)NC(C)C(F)Cl + Cl: -131.1, -127.8
- CC(=O)NC(C)CN(C)C + O = CC(=O)O + CC(N)CN(C)C: 25.6, 19.3
- CC(=O)NC(C)CN(C)C + C = CC + CC(CN(C)C)NC=O: 44.1, 40.8
- CC(=O)NC(C)CN(C)C + ClCl = CC(CN(C)C)NC(=O)CCl + Cl: -113.1, -108.4
- CC(=O)NC(C)CN(C)C + C = CC(=O)NC(C)C + CN(C)C: 22.4, 14.0
- CC(=O)NC(C)CS(C)(=O)=O + O = CC(=O)O + CC(N)CS(C)(=O)=O: 23.2, 19.3
- CC(=O)NC(C)CS(C)(=O)=O + ClCl = CC(=O)NC(C)(Cl)CS(C)(=O)=O + Cl: -120.9, -114.6
- CC(=O)NC(C)CS(C)(=O)=O + C = CC(=O)NC(C)C + CS(C)(=O)=O: 16.8, 7.1
- CC(=O)NC(C)CS(C)(=O)=O + ClCl = CC(=O)NC(C)C(Cl)S(C)(=O)=O + Cl: -105.0, -101.9